**Computed conformers (gas phase, atoms numbered as in the SMILES, hydrogens last, machine-learned potential, ±0.4 kJ/mol)**

CC(C)C(=O)CC(=O)Cc1ccccc1:

conformer: shape | energy above the lowest (kJ/mol)
- 1: C1-C2-C4-O5 112°; C2-C4-C6-C7 109°; C4-C6-C7-O8 -109°; C6-C7-C9-C10 63°; C7-C9-C10-C11 75° | 0.00
- 2: C1-C2-C4-O5 27°; C2-C4-C6-C7 80°; C4-C6-C7-O8 -120°; C6-C7-C9-C10 -92°; C7-C9-C10-C11 127° | 0.04
- 3: C1-C2-C4-O5 -95°; C2-C4-C6-C7 -171°; C4-C6-C7-O8 -124°; C6-C7-C9-C10 36°; C7-C9-C10-C11 66° | 0.45
- 4: C1-C2-C4-O5 98°; C2-C4-C6-C7 173°; C4-C6-C7-O8 119°; C6-C7-C9-C10 -35°; C7-C9-C10-C11 107° | 4.23

CC(C)C(=O)CC(=O)P(C)C:

- 1: C1-C2-C4-O5 -26°; C2-C4-C6-C7 -79°; C4-C6-C7-O8 76°; C6-C7-P9-C10 163° | 0.00
- 2: C1-C2-C4-O5 -16°; C2-C4-C6-C7 121°; C4-C6-C7-O8 -73°; C6-C7-P9-C10 -53° | 4.69
- 3: C1-C2-C4-O5 154°; C2-C4-C6-C7 -75°; C4-C6-C7-O8 81°; C6-C7-P9-C10 59° | 6.33

CC(C)C(=O)CC(=O)c1ccc(C#N)cc1:

- 1: C1-C2-C4-O5 26°; C2-C4-C6-C7 79°; C4-C6-C7-O8 -95°; C6-C7-C9-C10 -10° | 0.00
- 2: C1-C2-C4-O5 97°; C2-C4-C6-C7 -80°; C4-C6-C7-O8 93°; C6-C7-C9-C10 12° | 0.00
- 3: C1-C2-C4-O5 76°; C2-C4-C6-C7 60°; C4-C6-C7-O8 -101°; C6-C7-C9-C10 -6° | 1.08
- 4: C1-C2-C4-O5 114°; C2-C4-C6-C7 103°; C4-C6-C7-O8 -99°; C6-C7-C9-C10 -6° | 2.71
- 5: C1-C2-C4-O5 88°; C2-C4-C6-C7 67°; C4-C6-C7-O8 -106°; C6-C7-C9-C10 177° | 4.17

CC(C)C(=O)CC=O:

- 1: C1-C2-C4-O5 12°; C2-C4-C6-C7 -110°; C4-C6-C7-O8 125° | 0.00
- 2: C1-C2-C4-O5 112°; C2-C4-C6-C7 -128°; C4-C6-C7-O8 135° | 1.83
- 3: C1-C2-C4-O5 -118°; C2-C4-C6-C7 -110°; C4-C6-C7-O8 127° | 3.80